Calculated positions (Å), relaxed molecules. Atoms in the order of the SMILES, hydrogens last

atom x y z
C1 0.572 -1.008 2.301
O2 -0.535 -1.106 1.407
C3 -0.710 0.037 0.559
O4 -0.958 1.178 1.328
C5 -1.884 -0.306 -0.373
C6 -3.295 -0.076 0.169
C7 -3.687 -0.886 1.392
O8 -2.951 -0.511 2.552
C9 0.543 0.282 -0.256
C10 1.090 1.552 -0.392
C11 2.218 1.748 -1.182
C12 2.825 0.687 -1.851
C13 4.058 0.908 -2.681
C14 2.269 -0.583 -1.709
C15 1.141 -0.785 -0.923
H16 1.514 -1.092 1.761
H17 0.475 -1.837 2.996
H18 0.551 -0.065 2.846
H19 -1.758 0.998 1.842
H20 -1.759 -1.346 -0.684
H21 -1.764 0.309 -1.264
H22 -3.434 0.984 0.392
H23 -3.997 -0.315 -0.633
H24 -3.564 -1.954 1.198
H25 -4.736 -0.708 1.625
H26 -2.086 -0.933 2.453
H27 0.631 2.384 0.122
H28 2.632 2.744 -1.280
H29 4.221 0.082 -3.370
H30 4.942 0.994 -2.048
H31 3.980 1.826 -3.261
H32 2.723 -1.423 -2.218
H33 0.731 -1.780 -0.815

Bonds of each atom but hydrogen, with their lengths:
C1: O2 1.426, H16 1.089, H17 1.086, H18 1.089
O2: C1 1.426, C3 1.434
C3: O2 1.434, O4 1.398, C5 1.538, C9 1.515
O4: C3 1.398, H19 0.968
C5: C3 1.538, C6 1.529, H20 1.093, H21 1.089
C6: C5 1.529, C7 1.518, H22 1.092, H23 1.092
C7: C6 1.518, O8 1.424, H24 1.092, H25 1.089
O8: C7 1.424, H26 0.968
C9: C3 1.515, C10 1.389, C15 1.393
C10: C9 1.389, C11 1.391, H27 1.080
C11: C10 1.391, C12 1.393, H28 1.083
C12: C11 1.393, C13 1.503, C14 1.394
C13: C12 1.503, H29 1.088, H30 1.091, H31 1.089
C14: C12 1.394, C15 1.390, H32 1.082
C15: C9 1.393, C14 1.390, H33 1.082

Aromatic bonds: C9:C10, C9:C15, C10:C11, C11:C12, C12:C14, C14:C15

SMILES: CO[C@](O)(CCCO)c1ccc(C)cc1


atom x y z
C1 -4.137 -0.948 3.560
O2 -2.728 -0.910 3.668
C3 -2.026 -0.797 2.508
C4 -0.636 -0.750 2.642
C5 0.165 -0.628 1.522
C6 -0.391 -0.553 0.238
C7 0.457 -0.467 -0.973
C8 0.322 -1.423 -1.955
C9 1.108 -1.395 -3.126
C10 2.037 -0.407 -3.306
C11 2.205 0.605 -2.329
C12 3.148 1.646 -2.514
C13 3.286 2.645 -1.587
C14 2.471 2.650 -0.434
C15 1.555 1.651 -0.224
C16 1.404 0.589 -1.154
C17 -1.777 -0.608 0.124
C18 -2.599 -0.727 1.243
H19 -4.522 -0.035 3.104
H20 -4.511 -1.031 4.574
H21 -4.466 -1.811 2.979
H22 -0.210 -0.816 3.633
H23 1.241 -0.605 1.638
H24 -0.389 -2.225 -1.809
H25 0.978 -2.165 -3.874
H26 2.653 -0.379 -4.196
H27 3.755 1.639 -3.410
H28 4.008 3.434 -1.741
H29 2.566 3.452 0.285
H30 0.927 1.673 0.655
H31 -2.227 -0.544 -0.858
H32 -3.670 -0.757 1.111

Bonds of each atom but hydrogen, with their lengths:
C1: O2 1.414, H19 1.091, H20 1.084, H21 1.091
O2: C1 1.414, C3 1.361
C3: O2 1.361, C4 1.397, C18 1.390
C4: C3 1.397, C5 1.382, H22 1.081
C5: C4 1.382, C6 1.401, H23 1.082
C6: C5 1.401, C7 1.481, C17 1.392
C7: C6 1.481, C8 1.377, C16 1.430
C8: C7 1.377, C9 1.411, H24 1.082
C9: C8 1.411, C10 1.368, H25 1.081
C10: C9 1.368, C11 1.417, H26 1.083
C11: C10 1.417, C12 1.417, C16 1.422
C12: C11 1.417, C13 1.370, H27 1.082
C13: C12 1.370, C14 1.412, H28 1.081
C14: C13 1.412, C15 1.372, H29 1.081
C15: C14 1.372, C16 1.420, H30 1.081
C16: C7 1.430, C11 1.422, C15 1.420
C17: C6 1.392, C18 1.394, H31 1.082
C18: C3 1.390, C17 1.394, H32 1.080

Aromatic bonds: C3:C4, C3:C18, C4:C5, C5:C6, C6:C17, C7:C8, C7:C16, C8:C9, C9:C10, C10:C11, C11:C12, C11:C16, C12:C13, C13:C14, C14:C15, C15:C16, C17:C18

SMILES: COc1ccc(-c2cccc3ccccc23)cc1


atom x y z
N1 -1.697 -0.423 0.461
C2 -0.649 -1.242 0.562
S3 -0.702 -2.835 0.976
N4 0.581 -0.691 0.209
O5 0.653 0.721 0.389
C6 1.065 1.297 -0.782
F7 1.131 2.593 -0.547
F8 0.208 1.081 -1.770
F9 2.253 0.859 -1.163
H10 -2.601 -0.798 0.674
H11 -1.582 0.555 0.269
H12 1.341 -1.118 0.723

Bonds of each atom but hydrogen, with their lengths:
N1: C2 1.334, H10 1.002, H11 1.003
C2: N1 1.334, S3 1.647, N4 1.393
S3: C2 1.647
N4: C2 1.393, O5 1.425, H12 1.012
O5: N4 1.425, C6 1.368
C6: O5 1.368, F7 1.319, F8 1.326, F9 1.322
F7: C6 1.319
F8: C6 1.326
F9: C6 1.322

Double bond: C2=S3

SMILES: NC(=S)NOC(F)(F)F


atom x y z
C1 -0.231 0.494 2.279
O2 -0.925 0.111 1.083
C3 -0.201 0.287 0.001
C4 0.866 0.674 -0.626
C5 -0.236 0.069 -1.436
N6 -0.055 -1.342 -1.934
O7 0.652 -2.094 -1.285
O8 -0.642 -1.627 -2.965
H9 -0.922 0.321 3.096
H10 0.039 1.547 2.230
H11 0.661 -0.117 2.399
H12 1.853 1.085 -0.693
H13 -0.860 0.592 -2.149

Bonds of each atom but hydrogen, with their lengths:
C1: O2 1.435, H9 1.084, H10 1.088, H11 1.088
O2: C1 1.435, C3 1.314
C3: O2 1.314, C4 1.297, C5 1.454
C4: C3 1.297, C5 1.496, H12 1.071
C5: C3 1.454, C4 1.496, N6 1.507, H13 1.082
N6: C5 1.507, O7 1.219, O8 1.220
O7: N6 1.219
O8: N6 1.220

Double bonds: C3=C4, N6=O7

SMILES: COC1=C[C@H]1[N+](=O)[O-]